# Conformers, calculated (isolated molecules, atoms numbered as in the SMILES, hydrogens last, machine-learned potential, ±0.1 kcal/mol)

## C=C[C@@H]1C[C@@H](S(C)(=O)=O)CC[C@@H]1C=O

conformer,shape,relative energy (kcal/mol)
1,C1-C2-C3-C4 -115°; C4-C5-S6-C7 -176°; C11-C12-C13-O14 5°; C2 on C3 axial; S6 on C5 equatorial; C13 on C12 equatorial,0.00
2,C1-C2-C3-C4 -113°; C4-C5-S6-C7 -64°; C11-C12-C13-O14 3°; C2 on C3 axial; S6 on C5 equatorial; C13 on C12 equatorial,0.03
3,C1-C2-C3-C4 -11°; C4-C5-S6-C7 -63°; C11-C12-C13-O14 -140°; C2 on C3 axial; S6 on C5 equatorial; C13 on C12 equatorial,0.53
4,C1-C2-C3-C4 -123°; C4-C5-S6-C7 -63°; C11-C12-C13-O14 -152°; C2 on C3 axial; S6 on C5 equatorial; C13 on C12 equatorial,1.08
5,C1-C2-C3-C4 -117°; C4-C5-S6-C7 -174°; C11-C12-C13-O14 136°; C2 on C3 axial; S6 on C5 equatorial; C13 on C12 equatorial,1.46

## C=C[C@@H]1C[C@H](S(C)(=O)=O)CC[C@H]1C=O

conformer,shape,relative energy (kcal/mol)
1,C1-C2-C3-C4 -116°; C4-C5-S6-C7 175°; C11-C12-C13-O14 8°; C2 on C3 equatorial; S6 on C5 equatorial; C13 on C12 equatorial,0.00
2,C1-C2-C3-C4 -116°; C4-C5-S6-C7 64°; C11-C12-C13-O14 10°; C2 on C3 equatorial; S6 on C5 equatorial; C13 on C12 equatorial,0.12
3,C1-C2-C3-C4 9°; C4-C5-S6-C7 63°; C11-C12-C13-O14 108°; C2 on C3 equatorial; S6 on C5 equatorial; C13 on C12 equatorial,0.15
4,C1-C2-C3-C4 7°; C4-C5-S6-C7 173°; C11-C12-C13-O14 106°; C2 on C3 equatorial; S6 on C5 equatorial; C13 on C12 equatorial,0.52
5,C1-C2-C3-C4 116°; C4-C5-S6-C7 -64°; C11-C12-C13-O14 -97°; C2 on C3 equatorial; S6 on C5 equatorial; C13 on C12 equatorial,0.65